Conformers (computed, gas phase, atoms numbered as in the SMILES, hydrogens last, from a machine-learned potential, ±0.1 kcal/mol)

CO[C@@]1(SC)OCCC[C@@H]1[N+](=O)[O-]:

conformer  shape                                                                                                                relative energy (kcal/mol)
1          C1-O2-C3-S4 -64°; O2-C3-S4-C5 -42°; C9-C10-N11-O12 151°; O2 on C3 equatorial; S4 on C3 axial; N11 on C10 equatorial  0.00
2          C1-O2-C3-S4 59°; O2-C3-S4-C5 63°; C9-C10-N11-O12 115°; O2 on C3 equatorial; S4 on C3 axial; N11 on C10 equatorial    2.08
3          C1-O2-C3-S4 -59°; O2-C3-S4-C5 -44°; C9-C10-N11-O12 -24°                                                              2.62
4          C1-O2-C3-S4 -74°; O2-C3-S4-C5 149°; C9-C10-N11-O12 -64°                                                              3.83

CO[C@@]1(SC)OCCC[C@H]1[N+](=O)[O-]:

conformer  shape                                                                                                                  relative energy (kcal/mol)
1          C1-O2-C3-S4 -59°; O2-C3-S4-C5 -45°; C9-C10-N11-O12 47°; O2 on C3 axial; S4 on C3 equatorial; N11 on C10 equatorial     0.00
2          C1-O2-C3-S4 -70°; O2-C3-S4-C5 -51°; C9-C10-N11-O12 -121°; O2 on C3 equatorial; S4 on C3 axial; N11 on C10 axial        0.27
3          C1-O2-C3-S4 -59°; O2-C3-S4-C5 -177°; C9-C10-N11-O12 -139°; O2 on C3 axial; S4 on C3 equatorial; N11 on C10 equatorial  0.55
4          C1-O2-C3-S4 -56°; O2-C3-S4-C5 96°; C9-C10-N11-O12 -170°; O2 on C3 axial; S4 on C3 equatorial; N11 on C10 equatorial    1.22
5          C1-O2-C3-S4 51°; O2-C3-S4-C5 62°; C9-C10-N11-O12 48°; O2 on C3 equatorial; S4 on C3 axial; N11 on C10 axial            1.91

COC1(SCn2nc(O)cc2C#N)CCCCC1:

conformer  shape                                                                                                                          relative energy (kcal/mol)
1          C1-O2-C3-S4 70°; O2-C3-S4-C5 33°; C3-S4-C5-N6 62°; S4-C5-N6-N7 62°; N7-C8-O9-H24 0°; O2 on C3 axial; S4 on C3 equatorial       0.00
2          C1-O2-C3-S4 67°; O2-C3-S4-C5 44°; C3-S4-C5-N6 145°; S4-C5-N6-N7 88°; N7-C8-O9-H24 -1°; O2 on C3 equatorial; S4 on C3 axial     2.13
3          C1-O2-C3-S4 66°; O2-C3-S4-C5 51°; C3-S4-C5-N6 179°; S4-C5-N6-N7 86°; N7-C8-O9-H24 -1°; O2 on C3 axial; S4 on C3 equatorial     3.00
4          C1-O2-C3-S4 -73°; O2-C3-S4-C5 -174°; C3-S4-C5-N6 -81°; S4-C5-N6-N7 -63°; N7-C8-O9-H24 0°; O2 on C3 axial; S4 on C3 equatorial  4.06
5          C1-O2-C3-S4 163°; O2-C3-S4-C5 -44°; C3-S4-C5-N6 -70°; S4-C5-N6-N7 115°; N7-C8-O9-H24 2°; O2 on C3 equatorial; S4 on C3 axial   4.59